# Geometry and vibrations of CO[C@H](C)CCN, C5H13NO (computed, isolated molecules, Å, at the energy minimum)

20
CO[C@H](C)CCN C5H13NO
C -1.1206 1.5251 1.4570
O -1.0610 0.6981 0.3190
C 0.2595 0.4622 -0.1474
C 0.8442 1.6837 -0.8362
C 0.1832 -0.7245 -1.0898
C -0.3974 -1.9859 -0.4565
N 0.3457 -2.5421 0.6699
H -0.8237 2.5536 1.2393
H -2.1522 1.5233 1.7973
H -0.4802 1.1382 2.2564
H 0.8900 0.2044 0.7154
H 0.8942 2.5406 -0.1666
H 0.2323 1.9516 -1.6970
H 1.8558 1.4714 -1.1809
H -0.4322 -0.4382 -1.9470
H 1.1886 -0.9300 -1.4680
H -0.4728 -2.7606 -1.2203
H -1.4092 -1.7775 -0.1147
H 0.3414 -1.8997 1.4504
H 1.3143 -2.6936 0.4197

Harmonic vibrations (cm^-1): 35, 62, 146, 183, 209, 248, 279, 309, 343, 442, 488, 541, 766, 845, 859, 887, 954, 990, 1058, 1099, 1131, 1149, 1178, 1183, 1188, 1241, 1290, 1339, 1382, 1391, 1401, 1411, 1419, 1472, 1479, 1493, 1501, 1502, 1512, 1521, 1660, 2967, 2997, 3022, 3041, 3056, 3060, 3071, 3114, 3120, 3125, 3137, 3500, 3589
Zero-point energy: 114.9 kcal/mol
Entropy at 298.15 K (vibrations below 60 cm^-1 counted as 60): 390.4 J/(mol K)
Rotational constants (GHz): 3.607, 1.701, 1.356